Reaction thermochemistry, calculated (gas phase, 298.15 K, from a machine-learned potential, ±0.7 kcal/mol)

reaction: type | heat of reaction (kcal/mol)
CCC1COC(C2CC2)C1 + [H][H] ⇌ CCCC1CC(CC)CO1: opening of the three-membered ring with hydrogen | -36.2
CCC1COC(C2CC2)C1 + C ⇌ CC + CC1COC(C2CC2)C1: exchange of groups with methane | 2.6
CCC1COC(C2CC2)C1 + ClCl ⇌ CCC1CC(C2CC2)OC1Cl + Cl: chlorination of a saturated carbon | -36.1
CCC1COC(C2CC2)C1 + [H][H] ⇌ CCC1COC(C(C)C)C1: opening of the three-membered ring with hydrogen | -37.9
CCC1COC(C2CC2)C1 + ClCl ⇌ CCC1COC(C2CC2Cl)C1 + Cl: chlorination of a saturated carbon | -28.9
CCC1COC(CC)C1 + ClCl ⇌ CCC1CC(CCCl)CO1 + Cl: chlorination of a saturated carbon | -28.6
CCC1COC(CC)C1 + ClCl ⇌ CCC1CC(CC)C(Cl)O1 + Cl: chlorination of a saturated carbon | -36.2
CCC1COC(CC)C1 + C ⇌ CC + CCC1CC(C)CO1: exchange of groups with methane | 2.6
CCC1COC(Cc2ccccc2)C1 + ClCl ⇌ CC(Cl)C1COC(Cc2ccccc2)C1 + Cl: chlorination of a saturated carbon | -32.0
CCC1COC(Cc2ccccc2)C1 + C ⇌ CC + CC1COC(Cc2ccccc2)C1: exchange of groups with methane | 2.8
CCC1COC(Cc2ccccc2)C1 + ClCl ⇌ CCC1COC(Cc2ccc(Cl)cc2)C1 + Cl: chlorination of the aromatic ring | -29.6
CCC1COC(Cc2ccccc2)C1 + O[N+](=O)[O-] ⇌ CCC1COC(Cc2ccc([N+](=O)[O-])cc2)C1 + O: nitration of the aromatic ring with nitric acid | -31.3
CCC1COC(Cc2ccccc2)C1 + ClCl ⇌ CCC1COC(Cc2cccc(Cl)c2)C1 + Cl: chlorination of the aromatic ring | -29.7
CCC1COC(Cc2ccccc2)C1 + C ⇌ CCC1COC(C)C1 + Cc1ccccc1: exchange of groups with methane | 4.1
CCC1COC(Cc2ccccc2)C1 + O[N+](=O)[O-] ⇌ CCC1COC(Cc2cccc([N+](=O)[O-])c2)C1 + O: nitration of the aromatic ring with nitric acid | -30.9
CCC1COC(Cc2ccccc2)C1 + ClCl ⇌ CCC1COC(C(Cl)c2ccccc2)C1 + Cl: chlorination of a saturated carbon | -29.9